One bond to hydrogen stretched or pressed: calculated positions (Å) and forces (eV/Å, ±0.009); atoms in the order of the SMILES, hydrogens last

molecule                 bond    relaxed length (Å)  length (Å)  force on H, away from its neighbour (eV/Å)  energy above the relaxed shape (eV)
CP(C)/C=C(/C(N)=O)C1CC1  C3–H17  1.08                0.95        6.38                                        0.37

CP(C)/C=C(/C(N)=O)C1CC1

atom  x (Å)  y (Å)  z (Å)  Fx (eV/Å)  Fy (eV/Å)  Fz (eV/Å)
C1    0.31   -1.60  1.92   -0.04      0.00       -0.02
P2    0.45   0.23   1.99   0.08       0.04       0.00
C3    -0.74  0.56   3.35   5.34       2.85       0.97
C4    -0.60  0.73   0.61   0.01       -0.03      0.02
C5    -0.49  0.40   -0.69  0.01       -0.01      0.00
C6    -1.56  0.95   -1.60  -0.02      0.02       -0.02
N7    -1.46  0.58   -2.91  0.04       -0.02      0.00
O8    -2.48  1.64   -1.20  0.01       -0.01      0.00
C9    0.57   -0.46  -1.28  -0.04      -0.01      0.01
C10   1.61   0.16   -2.20  0.01       0.02       0.00
C11   2.00   -0.33  -0.84  -0.01      0.03       0.01
H12   -0.73  -1.92  1.83   0.02       -0.01      0.00
H13   0.73   -2.02  2.83   0.01       -0.01      0.01
H14   0.87   -1.99  1.07   0.00       0.00       0.01
H15   -0.31  0.22   4.29   0.09       0.05       0.00
H16   -0.90  1.64   3.43   0.10       0.01       0.01
H17   -1.58  0.13   3.21   -5.58      -2.93      -0.99
H18   -1.42  1.40   0.84   -0.02      0.02       0.00
H19   -0.61  0.19   -3.26  -0.02      0.01       0.01
H20   -2.11  1.00   -3.55  -0.01      0.01       -0.01
H21   0.26   -1.46  -1.56  0.01       0.01       0.00
H22   1.93   -0.41  -3.06  0.00       0.00       -0.01
H23   1.56   1.23   -2.34  0.00       -0.01      0.00
H24   2.23   0.41   -0.09  0.00       0.00       -0.01
H25   2.59   -1.23  -0.78  0.01       -0.02      0.00